Geometry, computed (isolated molecules, Å, at the energy minimum)

20
C6H10FNOS
C 0.2738 -0.6227 -0.1013
C -3.2516 0.1228 -0.2291
H 0.0929 -1.6574 -0.4193
H 1.6137 -1.5400 -2.3003
C 1.6170 -0.4640 -2.1878
H 0.9833 1.2069 -1.0765
S 1.3514 -0.8552 1.3781
F -3.6264 -0.0713 1.0524
H 2.4282 1.2292 0.9102
H 2.1504 0.1132 -2.9283
C 1.7475 0.8707 1.6791
H 2.2384 0.8867 2.6488
H -1.2033 -0.3207 1.2662
C -1.9621 0.1503 -0.5517
N -0.9152 0.0491 0.3649
H 0.8265 1.4479 1.7045
O 0.4142 -1.2543 2.4594
C 0.9865 0.1277 -1.1736
H -1.6940 0.3159 -1.5845
H -4.0713 0.2651 -0.9112

Structure: C=C[C@H](N/C=C\F)[S@@](C)=O

19
C6H10FNS
F 0.0099 -0.9277 3.6235
H 2.5395 -0.3587 -1.3497
C 0.5989 0.2680 1.7299
H -3.2424 1.4569 0.1392
H -2.3075 -0.3631 -1.1769
H 2.4451 -0.5930 -3.1076
H -1.5722 1.8341 0.8349
H 0.7799 1.5327 0.1438
H -0.9179 -1.2708 1.8464
C -1.6721 0.2376 -0.5370
H 1.7628 -1.8167 -2.0217
S 0.3706 0.1383 -2.2546
H -0.1148 -1.2034 -0.3509
C 1.9337 -0.7516 -2.1615
C -2.1873 1.2321 0.1804
H 1.2969 0.8221 2.3422
C -0.2128 -0.1326 -0.5565
C -0.1570 -0.6635 2.3080
N 0.6466 0.5593 0.3681

Structure: C=C[C@H](N/C=C/F)SC

19
C6H10FNS
C -0.3690 -0.3637 -0.8837
H 2.0215 -3.0328 1.8920
N 0.0183 -0.6671 0.4785
H -2.0862 0.5131 -1.9014
F 0.1736 -2.4932 2.5792
H 0.2503 2.5254 -0.7292
H -3.0263 1.7267 -0.0237
H -1.6652 1.1321 1.0760
C 1.0855 -1.5403 0.6661
H 1.9570 2.5353 -1.2221
H 1.8998 -1.4639 -0.0387
H 1.4653 1.6597 0.2445
H -0.5206 -1.2666 -1.4870
C 1.1829 -2.3936 1.6808
C 1.1690 1.9445 -0.7615
S 0.9669 0.4851 -1.7939
C -1.6159 0.4621 -0.9278
C -2.1283 1.1396 0.0993
H -0.7788 -0.9025 1.0526

Structure: C=C[C@H](N/C=C\F)SC

25
C11H11ClFN
H 1.7803 0.3729 1.9887
F -2.3964 -3.1450 -1.0287
H -1.1894 -0.0868 1.3299
C 0.7089 1.6061 -2.6854
H 0.4011 -2.0119 2.0176
H -0.5643 -3.5948 0.6345
C -0.2881 2.1232 -1.8692
C 1.1491 -0.1324 -1.0953
C -0.5578 1.4977 -0.6582
N 0.1713 -1.6812 1.0938
H -0.8738 1.0797 3.3618
C 0.7078 0.4124 2.1443
C -0.7133 -2.5422 0.4388
H 2.1975 0.0928 -2.9636
C 0.1541 0.3688 -0.2612
C 1.4313 0.4820 -2.3097
H 0.8283 1.5143 3.9357
C -0.1297 -0.2580 1.0923
H -1.9142 -1.1895 -0.7516
Cl 1.0487 2.3707 -4.2017
C -1.6622 -2.1845 -0.4243
C 0.1957 1.0331 3.2046
H 1.6906 -1.0188 -0.7961
H -0.8419 2.9960 -2.1815
H -1.3334 1.8954 -0.0156

Structure: C=C[C@H](N/C=C/F)c1ccc(Cl)cc1

25
C11H11ClFN
H -1.9517 -1.6772 0.3002
H -1.4978 1.2093 0.6823
C 1.0724 0.3427 2.1425
C -0.5755 2.3143 -2.3747
C 0.3224 1.3159 -2.7255
H 1.3710 1.1134 1.4476
C -0.9975 1.2369 -0.2758
H 2.3389 1.0379 3.7292
Cl -0.8681 3.6207 -3.4731
C -0.9345 -1.9949 0.0992
C -1.2382 2.2858 -1.1549
F 1.2611 -0.6184 4.2487
C 0.1273 -0.9554 0.3186
C 1.6203 0.3312 3.3537
C 0.5544 0.2752 -1.8341
H 0.3371 -3.5527 -0.5239
H 0.8315 1.3587 -3.6769
C -0.6762 -3.2312 -0.3210
H -0.0293 -1.3209 2.3418
C -0.1001 0.2232 -0.6065
H 1.0983 -1.4002 0.0660
H -1.9289 3.0761 -0.9007
H -1.4678 -3.9486 -0.4786
N 0.0774 -0.5351 1.7169
H 1.2537 -0.5067 -2.1010

Structure: C=C[C@H](N/C=C\F)c1ccc(Cl)cc1

29
C12H14FNO
H -1.9970 1.7403 -2.0466
H 2.9901 0.6203 0.2353
H -1.0858 -2.0703 -4.0749
C -1.3253 -0.2869 -2.0966
H 0.8627 -1.6666 0.0895
C -1.3601 1.0073 -1.5730
H 2.1973 -0.2584 2.7194
H 2.2601 3.2013 1.7300
H -2.7618 -1.7797 -4.5888
H -2.4386 -2.5501 -3.0205
C 2.4027 1.2961 0.8472
C 0.2493 -0.9142 -0.3867
F -1.8836 -1.1019 3.7241
H -1.4447 0.1150 2.1534
H 0.5926 -1.5255 3.7921
N 1.3415 -0.3775 2.2005
C 1.0845 0.7589 1.3270
H -0.4831 -2.2607 -1.8812
C -0.5924 1.3242 -0.4666
O -2.1154 -0.5062 -3.1813
H -0.6252 2.3303 -0.0664
C 0.2222 0.3674 0.1419
C 2.8454 2.5202 1.1260
H 0.5636 1.5557 1.8772
C -0.9883 -0.5261 2.8889
C 0.3019 -0.8304 3.0167
H 3.7951 2.8745 0.7533
C -0.5183 -1.2515 -1.5015
C -2.0896 -1.8056 -3.7380

Structure: C=C[C@H](N/C=C/F)c1ccc(OC)cc1